**Electron affinities of radicals (calculated, gas phase, 298.15 K, ±1.9 kJ/mol)**

| radical | anion | electron affinity (kJ/mol) |
| --- | --- | --- |
| [NH]c1ccc(CN=C=N)cc1 | N=C=NCc1ccc([NH-])cc1 | 184.3 |
| N=C=NC[S] | N=C=NC[S-] | 238.8 |